## Proton affinities, calculated (gas phase, 298.15 K, machine-learned potential, ±0.5 kcal/mol)

### CC(C)c1cocc1C(N)=O

{"ion_formed": "CC(C)c1cocc1C(N)=[OH+]", "atom": "O", "proton_affinity_kcal_per_mol": 213.5}

### CC(C)c1cocc1CO

{"ion_formed": "CC(C)c1cocc1C[OH2+]", "atom": "O", "proton_affinity_kcal_per_mol": 192.9}

### CC(C)c1cocc1O

{"ion_formed": "CC(C)c1cocc1[OH2+]", "atom": "O", "proton_affinity_kcal_per_mol": 176.8}